**Computed reaction thermochemistry (gas phase, 298.15 K, from a machine-learned potential, ±0.03 eV)**

reaction: type | reaction enthalpy (eV)
COc1cccc(OCCl)c1 + O[N+](=O)[O-] (nitric acid) -> COc1ccc([N+](=O)[O-])c(OCCl)c1 + O (water): nitration of the aromatic ring with nitric acid | -1.119
COc1cccc(OCCl)c1 + ClCl (chlorine) -> ClCOc1cccc(OCCl)c1 + Cl (hydrogen chloride): chlorination of a saturated carbon | -1.310
CCc1nccc(C2CC2)n1 + ClCl (chlorine) -> CCc1nc(Cl)cc(C2CC2)n1 + Cl (hydrogen chloride): chlorination of the aromatic ring | -1.361
CCc1nccc(C2CC2)n1 + ClCl (chlorine) -> CCc1ncc(Cl)c(C2CC2)n1 + Cl (hydrogen chloride): chlorination of the aromatic ring | -1.201
O=C(CCc1ccccc1)NCBr + C (methane) -> CCC(=O)NCBr + Cc1ccccc1 (toluene): exchange of groups with methane | 0.167
O=C(CCc1ccccc1)NCBr + C (methane) -> CCCc1ccccc1 + O=CNCBr: exchange of groups with methane | 0.501
CCC(NC(=O)c1ccccc1)C(C)C + ClCl (chlorine) -> CCC(NC(=O)c1ccccc1Cl)C(C)C + Cl (hydrogen chloride): chlorination of the aromatic ring | -1.194
CCC(NC(=O)c1ccccc1)C(C)C + ClCl (chlorine) -> CCC(NC(=O)c1cccc(Cl)c1)C(C)C + Cl (hydrogen chloride): chlorination of the aromatic ring | -1.263